# Interaction energies, calculated (gas phase, molecules kept rigid in the shapes that they have in contact, zero with the same shapes far apart, from a machine-learned potential, ±0.4 kJ/mol)

## c1cc[nH]c1 and NN, H···N

distance (Å)	interaction energy (kJ/mol)
1.62	-12
1.82	-28
2.02	-32
2.22	-30
2.42	-26
2.72	-20
3.02	-15
3.52	-9
4.02	-6
5.02	-3
6.02	-1
8.02	-1

## N[C@@](O)(Cl)C[SiH3] and NC=O, O···H

distance (Å)	interaction energy (kJ/mol)
1.61	-19
1.81	-42
2.01	-47
2.21	-44
2.41	-39
2.71	-30
3.01	-23
3.51	-15
4.01	-10
5.01	-5
6.01	-3
8.01	-1

## NC1C=C1 and N#Cc1ccccc1, C···N

distance (Å)	interaction energy (kJ/mol)
2.96	-13
3.16	-22
3.36	-24
3.56	-22
3.76	-20
4.06	-16
4.36	-12
4.86	-8
5.36	-5
6.36	-3
7.36	-1
9.36	-1